Distorted molecules: calculated positions (Å) and forces (eV/Å, ±0.009); atoms in the order of the SMILES, hydrogens last

C#CCC(=O)OC(=O)CC1CCC1

Energy above the relaxed shape: 8.654 eV

atom  x (Å)   y (Å)   z (Å)   Fx (eV/Å)  Fy (eV/Å)  Fz (eV/Å)
C1    -1.671  2.158   -1.367  18.345     17.880     -3.337
C2    -2.432  1.443   -1.206  -15.803    -16.655    3.397
C3    -3.232  0.260   -1.095  -4.852     -0.747     -9.212
C4    -3.488  -0.492  0.071   4.906      4.222      -3.735
O5    -4.489  -0.912  0.320   -7.497     -4.675     3.393
O6    -2.458  -0.262  0.820   6.396      -2.373     4.515
C7    -1.139  -0.744  0.440   -0.325     -1.977     -6.976
O8    -0.825  -1.295  -0.805  -3.225     3.001      7.539
C9    0.026   -0.366  1.304   -2.420     -2.313     0.767
C10   1.144   -0.789  0.547   8.003      0.234      -0.510
C11   1.681   0.106   -0.631  2.086      -0.483     0.201
C12   3.195   0.201   -0.144  0.201      -6.470     1.226
C13   2.773   -0.283  1.270   -2.485     -1.726     -3.105
H14   -0.851  2.924   -1.459  -1.687     -1.440     0.036
H15   -3.026  -0.571  -2.072  0.146      2.314      2.874
H16   -4.405  0.433   -1.545  2.997      0.207      1.222
H17   0.042   -0.901  2.270   -0.509     0.547      -0.194
H18   -0.058  0.661   1.399   0.049      2.212      0.696
H19   1.382   -1.845  0.494   -0.839     -0.055     -0.514
H20   1.779   -0.355  -1.650  -1.497     1.085      0.678
H21   1.255   1.100   -0.372  -0.025     -0.414     -1.439
H22   3.858   0.985   -0.168  0.875      2.206      -0.444
H23   4.023   -0.854  -0.513  -2.771     3.059      0.403
H24   2.456   0.404   1.910   -1.100     3.812      2.446
H25   3.267   -0.964  1.896   1.032      -1.448     0.074

C[S@](=O)/C=C\C(O)O

Energy above the relaxed shape: 1.297 eV

atom  x (Å)   y (Å)   z (Å)   Fx (eV/Å)  Fy (eV/Å)  Fz (eV/Å)
C1    -0.966  0.839   -1.927  0.549      -0.310     -1.424
S2    -1.211  -0.660  -1.014  -0.163     0.462      1.931
O3    -1.808  -0.191  0.333   0.868      -0.698     -1.625
C4    0.536   -1.039  -0.773  1.223      1.365      3.253
C5    1.307   -0.722  0.355   -2.613     -0.024     -2.072
C6    0.776   0.073   1.586   4.166      0.619      0.182
O7    0.250   1.349   1.325   0.736      -1.006     0.104
O8    0.030   -0.736  2.365   9.801      1.548      5.640
H9    -0.420  0.585   -2.853  -0.274     0.009      0.307
H10   -1.899  1.299   -2.193  -0.554     -0.067     0.047
H11   -0.361  1.519   -1.379  0.461      0.487      0.726
H12   1.029   -1.570  -1.531  0.159      -0.804     -1.192
H13   2.333   -1.116  0.396   -0.551     0.311      -0.038
H14   1.740   0.289   2.166   -1.378     -0.307     -0.521
H15   -0.585  1.060   0.988   -1.775     0.473      -0.676
H16   -0.723  -0.891  2.069   -10.656    -2.058     -4.643

C=C(C)[C@H]1CC[C@@H](Cl)C1

Energy above the relaxed shape: 9.267 eV

atom  x (Å)   y (Å)   z (Å)   Fx (eV/Å)  Fy (eV/Å)  Fz (eV/Å)
C1    -0.791  -2.553  0.877   0.453      7.256      -0.122
C2    -0.633  -1.214  0.897   1.972      -5.058     -6.715
C3    -0.890  -0.354  1.917   4.379      1.848      5.978
C4    -0.112  -0.710  -0.530  3.742      2.470      4.589
C5    -0.961  0.408   -0.980  6.372      4.108      3.298
C6    -0.088  1.237   -1.910  -6.532     9.739      17.995
C7    1.255   1.619   -0.859  -1.368     -2.359     1.403
Cl8   0.871   2.761   0.650   0.182      -0.460     -1.990
C9    1.434   0.255   -0.127  -1.464     -2.823     -11.098
H10   -1.127  -3.090  1.569   -2.981     -3.784     6.315
H11   -0.386  -3.096  0.209   2.451      -3.255     -5.401
H12   -1.619  0.304   1.746   -2.088     3.569      -0.904
H13   0.217   0.120   2.506   -3.211     -0.684     -2.330
H14   -1.243  -0.800  2.808   -0.497     -1.366     0.789
H15   0.244   -1.359  -1.366  -0.840     -0.035     1.231
H16   -1.418  -0.021  -1.626  -7.745     -4.816     -7.087
H17   -1.470  1.019   -0.249  -0.008     -0.175     -0.089
H18   -0.605  2.366   -2.080  1.059      -2.840     0.431
H19   0.318   1.147   -2.644  7.718      -3.947     -15.374
H20   2.254   1.817   -1.276  -0.837     0.993      -0.105
H21   2.375   -0.350  -0.688  -2.465     1.390      1.132
H22   1.694   0.240   0.767   1.706      0.231      8.054

O=C(COC(F)(F)F)NCc1ccccc1

Energy above the relaxed shape: 5.474 eV

atom  x (Å)   y (Å)   z (Å)   Fx (eV/Å)  Fy (eV/Å)  Fz (eV/Å)
O1    -0.506  2.466   0.116   -1.549     13.834     -12.428
C2    -0.409  1.677   0.817   1.203      -15.395    15.013
C3    -1.408  1.460   2.066   0.096      6.337      -4.415
O4    -1.256  0.365   2.728   2.207      -4.551     1.091
C5    -2.126  0.061   3.585   -1.005     -1.195     7.562
F6    -3.371  -0.284  3.180   1.836      1.224      0.457
F7    -1.661  -0.948  4.432   -0.810     0.721      -2.431
F8    -2.143  1.122   4.695   -1.086     -1.472     -3.258
N9    0.585   0.713   0.929   -0.002     4.437      -2.712
C10   1.591   0.712   -0.039  1.793      -7.540     -0.100
C11   1.294   -0.215  -1.261  -0.065     -2.220     -1.761
C12   0.323   0.242   -2.245  3.192      0.021      4.834
C13   -0.013  -0.604  -3.195  -1.544     -0.655     -1.824
C14   0.494   -1.848  -3.324  0.660      -4.879     -3.479
C15   1.490   -2.436  -2.566  -0.341     5.725      3.515
C16   1.932   -1.613  -1.484  -1.468     4.338      1.755
H17   -2.325  1.487   1.543   -1.510     0.137      -0.328
H18   -1.332  2.377   2.670   0.026      -0.370     0.014
H19   0.580   -0.084  1.386   -1.176     -4.020     3.214
H20   1.649   1.602   -0.413  1.335      5.347      -1.862
H21   2.522   0.198   0.401   -0.897     1.661      -0.437
H22   -0.154  1.164   -2.044  -0.407     0.881      -0.242
H23   -0.797  -0.318  -3.828  -0.868     0.236      -1.129
H24   0.205   -2.552  -4.220  -0.007     1.786      1.640
H25   1.999   -3.292  -2.557  1.133      -3.722     -1.149
H26   2.674   -1.774  -0.639  -0.746     -0.667     -1.539

CO[C@H]1C(=O)NC(=O)[C@H]1Cc1ccccc1

Energy above the relaxed shape: 8.157 eV

atom  x (Å)   y (Å)   z (Å)   Fx (eV/Å)  Fy (eV/Å)  Fz (eV/Å)
C1    -0.693  2.819   -0.799  -1.059     -4.129     -4.754
O2    0.317   1.917   -0.421  0.445      -0.828     0.384
C3    0.492   0.788   -1.268  -2.903     -2.290     0.790
C4    1.255   1.217   -2.382  7.338      -6.443     8.358
O5    1.212   1.903   -3.219  -4.467     9.854      -12.390
N6    2.605   0.883   -2.083  4.907      -3.596     3.022
C7    2.785   -0.142  -0.942  0.004      4.433      -2.802
O8    3.828   -0.474  -0.458  -0.471     -0.368     -0.173
C9    1.359   -0.401  -0.598  -0.019     5.579      1.665
C10   1.091   -0.333  0.886   2.130      -12.540    -5.550
C11   -0.195  -0.785  1.116   -5.849     -7.547     1.709
C12   -1.311  -0.170  1.635   2.418      3.665      -0.217
C13   -2.597  -0.575  1.833   -2.055     -3.095     2.428
C14   -2.919  -2.045  1.895   16.615     9.888      -3.203
C15   -1.789  -2.705  1.400   -2.336     -3.918     0.471
C16   -0.543  -2.268  1.083   2.883      1.805      -1.467
H17   -1.675  2.329   -0.953  0.364      -0.300     0.511
H18   -0.573  3.288   -1.768  0.858      0.089      -0.281
H19   -0.817  3.519   -0.145  -0.228     3.898      4.271
H20   -0.484  0.388   -1.686  0.581      0.373      1.031
H21   3.554   1.250   -2.530  -3.259     -0.846     0.840
H22   1.228   -1.270  -1.082  -1.675     -3.421     -1.096
H23   1.852   -1.295  1.262   -1.845     2.646      -0.558
H24   1.322   0.357   1.405   3.385      9.677      5.686
H25   -0.980  0.840   1.916   -1.146     0.264      -0.128
H26   -3.267  0.149   2.320   0.132      -0.347     -0.572
H27   -3.744  -2.284  1.950   -14.232    -5.002     1.372
H28   -1.992  -3.806  1.292   0.705      0.896      0.047
H29   0.218   -3.072  0.738   -1.219     1.602      0.606

N#CC[C@](O)(C#N)C1CCC1

Energy above the relaxed shape: 0.289 eV

atom  x (Å)   y (Å)   z (Å)   Fx (eV/Å)  Fy (eV/Å)  Fz (eV/Å)
N1    0.337   -0.292  -3.603  0.043      -0.402     -0.202
C2    0.596   0.352   -2.684  -0.393     0.803      -0.111
C3    0.853   1.260   -1.570  1.402      -0.834     0.702
C4    -0.184  1.090   -0.440  0.901      -1.103     -0.997
O5    -1.384  1.601   -0.920  0.548      0.551      -0.892
C6    0.315   1.847   0.683   0.052      0.837      0.934
N7    0.654   2.461   1.601   0.139      0.033      0.122
C8    -0.317  -0.374  -0.025  1.044      -0.038     -0.232
C9    0.913   -1.127  0.605   -1.322     1.750      2.113
C10   -0.132  -1.833  1.525   0.047      -1.250     -0.122
C11   -1.128  -0.703  1.224   -0.835     -1.178     -0.641
H12   1.882   0.966   -1.196  -1.135     0.512      -0.138
H13   0.893   2.306   -1.864  -0.084     -0.113     -0.270
H14   -2.043  1.338   -0.313  -1.318     -0.296     0.866
H15   -0.657  -0.932  -0.896  -0.202     0.018      0.004
H16   1.501   -0.435  1.257   -0.327     -0.369     -0.638
H17   1.563   -1.695  0.021   0.862      -0.915     -1.117
H18   -0.456  -2.820  1.100   0.174      0.968      0.208
H19   0.114   -2.023  2.575   0.134      0.224      -0.272
H20   -2.157  -1.023  1.033   0.102      0.138      0.155
H21   -1.125  0.059   1.968   0.166      0.665      0.530

O=C/C=N/OC(=O)CC=O

Energy above the relaxed shape: 4.577 eV

atom  x (Å)   y (Å)   z (Å)   Fx (eV/Å)  Fy (eV/Å)  Fz (eV/Å)
O1    -0.382  2.096   3.512   0.066      1.877      5.086
C2    -0.593  1.613   2.498   1.448      -1.353     -7.111
C3    0.703   1.224   1.555   -18.402    -3.342     -5.797
N4    0.227   0.566   0.519   3.850      1.543      1.703
O5    1.462   0.180   -0.170  -1.162     -0.741     -1.301
C6    1.204   -0.452  -1.369  0.578      -0.326     -1.878
O7    2.134   -0.814  -2.072  -1.484     0.697      1.529
C8    -0.305  -0.678  -1.823  1.771      7.175      13.056
C9    -0.816  -1.681  -0.896  -9.456     3.027      -5.670
O10   -0.308  -2.262  -0.095  5.172      -4.545     6.422
H11   -1.553  1.566   1.889   0.434      -0.285     1.018
H12   1.458   1.355   1.957   13.508     1.982      5.703
H13   -0.291  -0.910  -2.669  0.216      -3.958     -12.834
H14   -0.865  0.369   -1.772  0.858      -2.386     0.277
H15   -2.088  -1.887  -1.012  2.601      0.636      -0.201

C=C[C@H](C=O)OC(=O)CCCO

Energy above the relaxed shape: 1.627 eV

atom  x (Å)   y (Å)   z (Å)   Fx (eV/Å)  Fy (eV/Å)  Fz (eV/Å)
C1    1.662   0.815   3.149   -0.030     0.670      -0.632
C2    1.341   1.845   2.301   0.565      -4.332     -0.236
C3    0.933   1.606   0.853   -2.283     0.266      2.305
C4    -0.520  2.212   0.704   0.200      3.461      1.003
O5    -0.733  3.464   0.759   0.728      -4.623     -0.424
O6    0.857   0.183   0.609   -0.327     2.648      -1.413
C7    0.446   0.040   -0.703  2.555      -8.962     4.436
O8    0.294   0.797   -1.524  -1.189     5.889      -4.312
C9    0.472   -1.517  -0.961  -0.922     0.589      1.171
C10   -0.564  -1.878  -2.053  3.892      -2.013     0.679
C11   -1.905  -1.817  -1.523  -1.378     1.285      -2.942
O12   -2.200  -0.580  -1.010  -1.166     -0.235     3.378
H13   2.036   1.012   4.191   -0.543     -0.242     -1.300
H14   1.617   -0.236  2.767   -0.018     1.144      0.644
H15   1.472   2.820   2.559   0.103      2.574      0.789
H16   1.509   2.192   0.188   1.077      0.017      -0.890
H17   -1.317  1.436   0.709   0.012      0.491      -0.183
H18   1.493   -1.854  -1.187  -0.276     0.430      -0.147
H19   0.216   -1.974  0.029   0.107      0.140      -0.893
H20   -0.295  -2.917  -2.376  -0.505     0.708      0.102
H21   -0.312  -1.244  -2.880  -0.567     0.468      -0.618
H22   -2.580  -1.984  -2.346  -0.556     -0.459     -0.540
H23   -2.153  -2.513  -0.817  -0.132     -1.831     2.029
H24   -1.989  0.092   -1.589  0.650      1.919      -2.006